# Computed acidities (isolated molecules, 298.15 K, ±2 kJ/mol)

## CN(C)C(CS(C)(=O)=O)N=O

ion formed: atom, deprotonation enthalpy (kJ/mol)
CN(C)C([CH-]S(C)(=O)=O)N=O: C, 1474
[CH2-]S(=O)(=O)CC(N=O)N(C)C: C, 1507

## COC(C)=O

[CH2-]C(=O)OC: C, 1564

## COC(=O)c1nc2ccc(S(C)(=O)=O)cc2[nH]1

COC(=O)c1nc2ccc(S(C)(=O)=O)cc2[n-]1: N, 1363
[CH2-]S(=O)(=O)c1ccc2nc(C(=O)OC)[nH]c2c1: C, 1505